## Calculated conformers (isolated molecules, atoms numbered as in the SMILES, hydrogens last, machine-learned potential, ±0.4 kJ/mol)

### C#Cc1ccc(O)c(SC)c1

conformer: shape | relative energy (kJ/mol)
1: C5-C6-O7-H15 -175°; C6-C8-S9-C10 89° | 0.00
2: C5-C6-O7-H15 -3°; C6-C8-S9-C10 61° | 18.51

### N#C/C=C/C=C/C=C/CO

1: C3-C4-C5-C6 180°; C5-C6-C7-C8 -180°; C7-C8-C9-O10 122°; C8-C9-O10-H19 -57° | 0.00
2: C3-C4-C5-C6 180°; C5-C6-C7-C8 179°; C7-C8-C9-O10 -7°; C8-C9-O10-H19 -67° | 0.36
3: C3-C4-C5-C6 -180°; C5-C6-C7-C8 -180°; C7-C8-C9-O10 -126°; C8-C9-O10-H19 -170° | 3.98
4: C3-C4-C5-C6 179°; C5-C6-C7-C8 179°; C7-C8-C9-O10 115°; C8-C9-O10-H19 67° | 5.52
5: C3-C4-C5-C6 -179°; C5-C6-C7-C8 28°; C7-C8-C9-O10 -4°; C8-C9-O10-H19 -69° | 13.95

### N#C/C=C/C=C/C=C\CO

1: C3-C4-C5-C6 180°; C5-C6-C7-C8 179°; C7-C8-C9-O10 123°; C8-C9-O10-H19 -58° | 0.00
2: C3-C4-C5-C6 -180°; C5-C6-C7-C8 179°; C7-C8-C9-O10 41°; C8-C9-O10-H19 56° | 2.89
3: C3-C4-C5-C6 -179°; C5-C6-C7-C8 180°; C7-C8-C9-O10 133°; C8-C9-O10-H19 172° | 3.39
4: C3-C4-C5-C6 -180°; C5-C6-C7-C8 -180°; C7-C8-C9-O10 0°; C8-C9-O10-H19 -179° | 3.81
5: C3-C4-C5-C6 -180°; C5-C6-C7-C8 35°; C7-C8-C9-O10 142°; C8-C9-O10-H19 -64° | 11.28

### N#C/C=C/C=C\C=C/CO

1: C3-C4-C5-C6 179°; C5-C6-C7-C8 180°; C7-C8-C9-O10 122°; C8-C9-O10-H19 -59° | 0.00
2: C3-C4-C5-C6 180°; C5-C6-C7-C8 -178°; C7-C8-C9-O10 -57°; C8-C9-O10-H19 -51° | 2.80
3: C3-C4-C5-C6 -179°; C5-C6-C7-C8 -179°; C7-C8-C9-O10 -135°; C8-C9-O10-H19 -172° | 3.36
4: C3-C4-C5-C6 180°; C5-C6-C7-C8 -180°; C7-C8-C9-O10 0°; C8-C9-O10-H19 -180° | 4.87

### N#C/C=C/C=C\C=C\CO

1: C3-C4-C5-C6 -179°; C5-C6-C7-C8 -180°; C7-C8-C9-O10 122°; C8-C9-O10-H19 -59° | 0.00
2: C3-C4-C5-C6 -180°; C5-C6-C7-C8 -179°; C7-C8-C9-O10 6°; C8-C9-O10-H19 68° | 0.23
3: C3-C4-C5-C6 -180°; C5-C6-C7-C8 -180°; C7-C8-C9-O10 127°; C8-C9-O10-H19 171° | 3.83
4: C3-C4-C5-C6 -173°; C5-C6-C7-C8 43°; C7-C8-C9-O10 2°; C8-C9-O10-H19 -180° | 12.72
5: C3-C4-C5-C6 -175°; C5-C6-C7-C8 43°; C7-C8-C9-O10 123°; C8-C9-O10-H19 -61° | 13.51

### CC(=O)NCC(=O)C1CC1

1: C1-C2-N4-C5 -180°; C2-N4-C5-C6 179°; N4-C5-C6-O7 0°; C5-C6-C8-C9 -146° | 0.00
2: C1-C2-N4-C5 178°; C2-N4-C5-C6 -177°; N4-C5-C6-O7 1°; C5-C6-C8-C9 -146° | 0.15
3: C1-C2-N4-C5 -180°; C2-N4-C5-C6 -180°; N4-C5-C6-O7 0°; C5-C6-C8-C9 -148° | 1.12
4: C1-C2-N4-C5 -180°; C2-N4-C5-C6 174°; N4-C5-C6-O7 11°; C5-C6-C8-C9 51° | 9.67
5: C1-C2-N4-C5 0°; C2-N4-C5-C6 180°; N4-C5-C6-O7 0°; C5-C6-C8-C9 147° | 17.17